Computed enthalpies of isomers (isolated molecules, 298.15 K)

C10H15ClNO8P (±0.013 eV):

| isomer | relative enthalpy (eV) |
| --- | --- |
| CP(C)[C@@H]1[C@@H]([N+](=O)[O-])[C@H](O)[C@@H](C(=O)O)[C@]1(OCCl)C(=O)O | 0.000 |
| CP(C)[C@@H]1[C@@H]([N+](=O)[O-])[C@@H](O)[C@H](C(=O)O)[C@]1(OCCl)C(=O)O | 0.018 |
| CP(C)[C@@H]1[C@@H]([N+](=O)[O-])[C@H](O)[C@H](C(=O)O)[C@]1(OCCl)C(=O)O | 0.073 |
| CP(C)[C@@H]1[C@@H]([N+](=O)[O-])[C@@H](O)[C@@H](C(=O)O)[C@]1(OCCl)C(=O)O | 0.172 |

C8H14ClNO (±0.02 eV):

| isomer | relative enthalpy (eV) |
| --- | --- |
| CC(=O)N[C@H]1CC[C@@H](Cl)CC1 | 0.000 |
| CC(=O)N[C@@H]1CCC[C@H](Cl)C1 | 0.017 |
| CC(=O)N[C@@H]1CC[C@H](CCl)C1 | 0.273 |
| NC[C@@H]1CC[C@H](C=O)[C@@H](Cl)C1 | 0.976 |

C7H9N3O (±0.02 eV):

| isomer | relative enthalpy (eV) |
| --- | --- |
| CC(=O)[C@@](N)(C#N)CCC#N | 0.000 |
| N#C[C@@](N)(CN)c1ccco1 | 0.452 |
| N/C(Cc1ccncc1)=N\O | 0.647 |
| CC#CC[C@@](N)(C#N)C(N)=O | 0.694 |
| C#CC[C@@](N)(C#N)CC(N)=O | 0.768 |

C13H18N2O2S (±0.03 eV):

| isomer | relative enthalpy (eV) |
| --- | --- |
| O=C(O)[C@@H]1CCC[C@H](N[C@H]2CCc3cnsc32)C1 | 0.000 |
| N#C[C@@H]1C[C@@H]2CCS[C@@H]2[C@H]1C(=O)N[C@H]1CCCO1 | 0.125 |